Conformers (computed, gas phase, atoms numbered as in the SMILES, hydrogens last, from a machine-learned potential, ±0.4 kJ/mol)

**NC(=O)ONc1cn[nH]c1B(O)O**

{"conformer": "1", "shape": "H14-N1-C2-O3 -171°; N1-C2-O4-N5 -179°; C2-O4-N5-C6 -105°; O4-N5-C6-C7 -69°; N9-C10-B11-O12 167°; hydrogen bond O12-H···O3 1.80 Å", "delta_e_kj_per_mol": 0.00}
{"conformer": "2", "shape": "H14-N1-C2-O3 -14°; N1-C2-O4-N5 -5°; C2-O4-N5-C6 113°; O4-N5-C6-C7 -64°; N9-C10-B11-O12 -178°; hydrogen bond N5-H···O12 2.25 Å", "delta_e_kj_per_mol": 34.52}
{"conformer": "3", "shape": "H14-N1-C2-O3 -161°; N1-C2-O4-N5 -9°; C2-O4-N5-C6 -135°; O4-N5-C6-C7 -123°; N9-C10-B11-O12 -172°", "delta_e_kj_per_mol": 40.52}

**C=CCC[C@@H](N=O)OC(F)(F)F**

{"conformer": "1", "shape": "C1-C2-C3-C4 117°; C2-C3-C4-C5 -68°; C3-C4-C5-N6 167°; C4-C5-N6-O7 118°; C4-C5-O8-C9 147°", "delta_e_kj_per_mol": 0.00}
{"conformer": "2", "shape": "C1-C2-C3-C4 118°; C2-C3-C4-C5 177°; C3-C4-C5-N6 170°; C4-C5-N6-O7 119°; C4-C5-O8-C9 145°", "delta_e_kj_per_mol": 4.05}
{"conformer": "3", "shape": "C1-C2-C3-C4 -115°; C2-C3-C4-C5 -178°; C3-C4-C5-N6 172°; C4-C5-N6-O7 118°; C4-C5-O8-C9 145°", "delta_e_kj_per_mol": 4.13}
{"conformer": "4", "shape": "C1-C2-C3-C4 -12°; C2-C3-C4-C5 -71°; C3-C4-C5-N6 168°; C4-C5-N6-O7 119°; C4-C5-O8-C9 144°", "delta_e_kj_per_mol": 4.69}
{"conformer": "5", "shape": "C1-C2-C3-C4 -117°; C2-C3-C4-C5 -176°; C3-C4-C5-N6 -66°; C4-C5-N6-O7 121°; C4-C5-O8-C9 145°", "delta_e_kj_per_mol": 5.79}

**C[Si](C)(C)[C@@H]1CCC=C1c1ccc(Cl)cc1**

{"conformer": "1", "shape": "C1-Si2-C5-C6 -68°; C8-C9-C10-C11 151°", "delta_e_kj_per_mol": 0.00}
{"conformer": "2", "shape": "C1-Si2-C5-C6 176°; C8-C9-C10-C11 150°", "delta_e_kj_per_mol": 0.17}
{"conformer": "3", "shape": "C1-Si2-C5-C6 -168°; C8-C9-C10-C11 -41°", "delta_e_kj_per_mol": 5.78}
{"conformer": "4", "shape": "C1-Si2-C5-C6 64°; C8-C9-C10-C11 137°", "delta_e_kj_per_mol": 6.42}

**O/N=C/n1cc(NOCc2cncnn2)nn1**

{"conformer": "1", "shape": "H18-O1-N2-C3 -180°; N2-C3-N4-C5 -2°; C5-C6-N7-O8 -25°; C6-N7-O8-C9 120°; N7-O8-C9-C10 68°", "delta_e_kj_per_mol": 0.00}
{"conformer": "2", "shape": "H18-O1-N2-C3 179°; N2-C3-N4-C5 -2°; C5-C6-N7-O8 -32°; C6-N7-O8-C9 122°; N7-O8-C9-C10 69°", "delta_e_kj_per_mol": 0.17}
{"conformer": "3", "shape": "H18-O1-N2-C3 180°; N2-C3-N4-C5 0°; C5-C6-N7-O8 29°; C6-N7-O8-C9 -117°; N7-O8-C9-C10 -179°", "delta_e_kj_per_mol": 1.71}
{"conformer": "4", "shape": "H18-O1-N2-C3 -180°; N2-C3-N4-C5 0°; C5-C6-N7-O8 -34°; C6-N7-O8-C9 133°; N7-O8-C9-C10 -173°", "delta_e_kj_per_mol": 2.32}
{"conformer": "5", "shape": "H18-O1-N2-C3 180°; N2-C3-N4-C5 1°; C5-C6-N7-O8 136°; C6-N7-O8-C9 110°; N7-O8-C9-C10 -158°", "delta_e_kj_per_mol": 2.79}

**O/N=C\n1cc(NOCc2cncnn2)nn1**

{"conformer": "1", "shape": "H18-O1-N2-C3 -179°; N2-C3-N4-C5 -5°; C5-C6-N7-O8 -31°; C6-N7-O8-C9 118°; N7-O8-C9-C10 -66°", "delta_e_kj_per_mol": 0.00}
{"conformer": "2", "shape": "H18-O1-N2-C3 -179°; N2-C3-N4-C5 -3°; C5-C6-N7-O8 -36°; C6-N7-O8-C9 140°; N7-O8-C9-C10 -66°", "delta_e_kj_per_mol": 9.26}
{"conformer": "3", "shape": "H18-O1-N2-C3 -180°; N2-C3-N4-C5 2°; C5-C6-N7-O8 22°; C6-N7-O8-C9 -118°; N7-O8-C9-C10 -69°", "delta_e_kj_per_mol": 9.59}
{"conformer": "4", "shape": "H18-O1-N2-C3 -180°; N2-C3-N4-C5 0°; C5-C6-N7-O8 -29°; C6-N7-O8-C9 115°; N7-O8-C9-C10 -180°", "delta_e_kj_per_mol": 11.04}

**C=C(NC(=O)[C@@H]1CC[C@H]2Cc3n[nH]cc3[C@@]2(CC)N1)c1nn[nH]n1**

{"conformer": "1", "shape": "C1-C2-N3-C4 -2°; C2-N3-C4-O5 0°; N3-C4-C6-C7 149°; C15-C16-C17-C18 63°; C1-C2-C20-N21 178°; C4 on C6 equatorial; C10 on C9 equatorial; C15 on C16 axial; C17 on C16 equatorial; hydrogen bond N3-H···N19 2.11 Å", "delta_e_kj_per_mol": 0.00}
{"conformer": "2", "shape": "C1-C2-N3-C4 0°; C2-N3-C4-O5 -1°; N3-C4-C6-C7 151°; C15-C16-C17-C18 63°; C1-C2-C20-N21 -1°; C4 on C6 equatorial; C10 on C9 equatorial; C15 on C16 axial; C17 on C16 equatorial; hydrogen bond N3-H···N19 2.12 Å", "delta_e_kj_per_mol": 1.60}
{"conformer": "3", "shape": "C1-C2-N3-C4 2°; C2-N3-C4-O5 0°; N3-C4-C6-C7 94°; C15-C16-C17-C18 -175°; C1-C2-C20-N21 -179°; C4 on C6 equatorial; C10 on C9 equatorial; C15 on C16 axial; C17 on C16 equatorial", "delta_e_kj_per_mol": 5.46}
{"conformer": "4", "shape": "C1-C2-N3-C4 -2°; C2-N3-C4-O5 1°; N3-C4-C6-C7 159°; C15-C16-C17-C18 51°; C1-C2-C20-N21 0°; hydrogen bond N3-H···N19 2.17 Å", "delta_e_kj_per_mol": 11.17}
{"conformer": "5", "shape": "C1-C2-N3-C4 0°; C2-N3-C4-O5 0°; N3-C4-C6-C7 102°; C15-C16-C17-C18 64°; C1-C2-C20-N21 179°; hydrogen bond N3-H···N19 2.10 Å", "delta_e_kj_per_mol": 11.18}